# Conformers, calculated (gas phase, atoms numbered as in the SMILES, hydrogens last, ±0.1 kcal/mol)

## C[C@@H]1C[C@@H]2CCS[C@@H](C(=O)OCCCO)C[C@]2(F)NCN1

{"conformer": "1", "shape": "S7-C8-C9-O10 87°; C8-C9-O11-C12 176°; C9-O11-C12-C13 -95°; O11-C12-C13-C14 65°; C12-C13-C14-O15 60°; hydrogen bond O15-H···O10 1.99 Å", "energy_above_the_lowest_kcal_per_mol": 0.00}
{"conformer": "2", "shape": "S7-C8-C9-O10 86°; C8-C9-O11-C12 174°; C9-O11-C12-C13 97°; O11-C12-C13-C14 -65°; C12-C13-C14-O15 -59°; hydrogen bond O15-H···O10 1.99 Å", "energy_above_the_lowest_kcal_per_mol": 0.64}
{"conformer": "3", "shape": "S7-C8-C9-O10 -176°; C8-C9-O11-C12 175°; C9-O11-C12-C13 -78°; O11-C12-C13-C14 -61°; C12-C13-C14-O15 157°", "energy_above_the_lowest_kcal_per_mol": 2.14}
{"conformer": "4", "shape": "S7-C8-C9-O10 0°; C8-C9-O11-C12 177°; C9-O11-C12-C13 82°; O11-C12-C13-C14 57°; C12-C13-C14-O15 57°", "energy_above_the_lowest_kcal_per_mol": 3.08}
{"conformer": "5", "shape": "S7-C8-C9-O10 -104°; C8-C9-O11-C12 -179°; C9-O11-C12-C13 -81°; O11-C12-C13-C14 -58°; C12-C13-C14-O15 -61°", "energy_above_the_lowest_kcal_per_mol": 4.26}

## C[C@@H]1C[C@@H]2CCS[C@H](C(=O)OCCCO)C[C@@]2(F)NCN1

{"conformer": "1", "shape": "S7-C8-C9-O10 99°; C8-C9-O11-C12 176°; C9-O11-C12-C13 -94°; O11-C12-C13-C14 66°; C12-C13-C14-O15 60°; hydrogen bond O15-H···O10 2.01 Å", "energy_above_the_lowest_kcal_per_mol": 0.00}
{"conformer": "2", "shape": "S7-C8-C9-O10 6°; C8-C9-O11-C12 171°; C9-O11-C12-C13 -164°; O11-C12-C13-C14 60°; C12-C13-C14-O15 -82°; hydrogen bond N19-H···O15 2.13 Å", "energy_above_the_lowest_kcal_per_mol": 1.34}
{"conformer": "3", "shape": "S7-C8-C9-O10 178°; C8-C9-O11-C12 167°; C9-O11-C12-C13 -85°; O11-C12-C13-C14 -55°; C12-C13-C14-O15 76°", "energy_above_the_lowest_kcal_per_mol": 1.45}
{"conformer": "4", "shape": "S7-C8-C9-O10 -179°; C8-C9-O11-C12 -178°; C9-O11-C12-C13 180°; O11-C12-C13-C14 180°; C12-C13-C14-O15 62°", "energy_above_the_lowest_kcal_per_mol": 2.82}
{"conformer": "5", "shape": "S7-C8-C9-O10 6°; C8-C9-O11-C12 178°; C9-O11-C12-C13 -173°; O11-C12-C13-C14 64°; C12-C13-C14-O15 177°", "energy_above_the_lowest_kcal_per_mol": 3.26}

## C1CC[C@@H]2NCC[C@@H]2SC1

{"conformer": "1", "shape": "differs in other angles", "energy_above_the_lowest_kcal_per_mol": 0.00}
{"conformer": "2", "shape": "differs in other angles", "energy_above_the_lowest_kcal_per_mol": 0.77}
{"conformer": "3", "shape": "differs in other angles", "energy_above_the_lowest_kcal_per_mol": 2.48}
{"conformer": "4", "shape": "differs in other angles", "energy_above_the_lowest_kcal_per_mol": 3.29}
{"conformer": "5", "shape": "differs in other angles", "energy_above_the_lowest_kcal_per_mol": 3.89}

## N=C(CN)CS

{"conformer": "1", "shape": "N1-C2-C3-N4 -12°; C2-C3-N4-H10 160°; N1-C2-C5-S6 100°; C2-C5-S6-H14 -62°; hydrogen bond N1-H···N4 2.24 Å", "energy_above_the_lowest_kcal_per_mol": 0.00}
{"conformer": "2", "shape": "N1-C2-C3-N4 6°; C2-C3-N4-H10 86°; N1-C2-C5-S6 108°; C2-C5-S6-H14 -61°; hydrogen bond N1-H···N4 2.22 Å", "energy_above_the_lowest_kcal_per_mol": 0.27}
{"conformer": "3", "shape": "N1-C2-C3-N4 -5°; C2-C3-N4-H10 59°; N1-C2-C5-S6 98°; C2-C5-S6-H14 -62°", "energy_above_the_lowest_kcal_per_mol": 0.80}
{"conformer": "4", "shape": "N1-C2-C3-N4 -10°; C2-C3-N4-H10 160°; N1-C2-C5-S6 -118°; C2-C5-S6-H14 -80°; hydrogen bond N1-H···N4 2.22 Å", "energy_above_the_lowest_kcal_per_mol": 1.58}
{"conformer": "5", "shape": "N1-C2-C3-N4 -11°; C2-C3-N4-H10 -81°; N1-C2-C5-S6 108°; C2-C5-S6-H14 85°; hydrogen bond N1-H···N4 2.22 Å", "energy_above_the_lowest_kcal_per_mol": 1.66}